Reaction thermochemistry (computed, gas phase, 298.15 K, ±2 kJ/mol):

| reaction | reaction enthalpy (kJ/mol) | Gibbs energy of reaction (kJ/mol) |
| --- | --- | --- |
| CCC(=O)NC + O = CCC(=O)O + CN | 22.7 | 20.7 |
| CCC(=O)NCBr + N = CCC(=O)NCN + Br | 8.6 | 11.6 |